# Proton affinities of NC(=O)C(=O)C1CO1 (calculated, gas phase, 298.15 K, machine-learned potential, ±1.9 kJ/mol)

ion formed: atom, proton affinity (kJ/mol)
- NC(=[OH+])C(=O)C1CO1: O, 858.6
- NC(=O)C(=[OH+])C1CO1: O, 780.2